## Calculated conformers of CCc1nc(/C=N\c2ccccc2N(C)C)c[nH]1 (isolated molecules, atoms numbered as in the SMILES, hydrogens last, from a machine-learned potential, ±0.1 kcal/mol)

conformer: shape | relative energy (kcal/mol)
- 1: C1-C2-C3-N4 -26°; N4-C5-C6-N7 -177°; C6-N7-C8-C9 -94°; C12-C13-N14-C15 -120° | 0.00
- 2: C1-C2-C3-N4 97°; N4-C5-C6-N7 -179°; C6-N7-C8-C9 -93°; C12-C13-N14-C15 11° | 0.11
- 3: C1-C2-C3-N4 -49°; N4-C5-C6-N7 -179°; C6-N7-C8-C9 -92°; C12-C13-N14-C15 -120° | 0.12
- 4: C1-C2-C3-N4 -85°; N4-C5-C6-N7 179°; C6-N7-C8-C9 93°; C12-C13-N14-C15 -11° | 0.13
- 5: C1-C2-C3-N4 -118°; N4-C5-C6-N7 -178°; C6-N7-C8-C9 -93°; C12-C13-N14-C15 -120° | 0.17